Electron affinities of radicals, computed (gas phase, 298.15 K, from a machine-learned potential, ±2 kJ/mol):

radical: anion | electron affinity (kJ/mol)
CC(C)(C)c1nccc(C[NH])n1: CC(C)(C)c1nccc(C[NH-])n1 | 126.2
C=CC([S])OCC=CC(F)(F)F: C=CC([S-])OCC=CC(F)(F)F | 269.1